**Proton affinities (calculated, gas phase, 298.15 K, from a machine-learned potential, ±0.5 kcal/mol)**

**Cc1ccc(COCCc2ccccc2)cc1**

ion formed	atom	proton affinity (kcal/mol)
Cc1ccc(C[OH+]CCc2ccccc2)cc1	O	209.6

**CC(C)c1cccc(C#N)n1**

ion formed	atom	proton affinity (kcal/mol)
CC(C)c1cccc(C#N)[nH+]1	N	214.9
CC(C)c1cccc(C#[NH+])n1	N	193.7

**C#Cc1ncccc1O**

ion formed	atom	proton affinity (kcal/mol)
C#Cc1[nH+]cccc1O	N	221.4
C#Cc1ncccc1[OH2+]	O	173.3